A relaxed molecule: calculated positions (bohr); atoms in the order of the SMILES, hydrogens last

C=C(C)/C=C/C=C\OC(F)(F)F

Double bonds: C1=C2, C4=C5, C6=C7

C4=C5 E: C2 and C6 on opposite sides
C6=C7 Z: C5 and O8 on the same side

{"atoms": ["C", "C", "C", "C", "C", "C", "C", "O", "C", "F", "F", "F", "H", "H", "H", "H", "H", "H", "H", "H", "H"],
 "positions": [[1.211, 6.311, 3.254], [0.136, 4.378, 2.013], [-2.555, 4.491, 1.129], [1.604, 2.106, 1.504], [0.738, 0.051, 0.277], [2.287, -2.155, -0.168], [1.522, -4.235, -1.372], [-0.926, -4.369, -2.301], [-1.541, -6.538, -3.476], [-1.327, -8.541, -1.959], [-0.084, -6.984, -5.485], [-3.907, -6.359, -4.231], [0.172, 8.022, 3.662], [3.153, 6.208, 3.884], [-3.407, 6.29, 1.633], [-2.668, 4.265, -0.917], [-3.669, 2.978, 1.975], [3.541, 2.108, 2.178], [-1.183, 0.002, -0.419], [4.215, -2.154, 0.51], [2.689, -5.874, -1.694]]}